Distorted molecules, calculated positions (bohr) and forces (hartree/bohr, ±0.00018). Atoms in the order of the SMILES, hydrogens last

C[C@@H](CC(F)F)N=O

Energy above the relaxed shape: 0.0100 hartree

atom,x (bohr),y (bohr),z (bohr),Fx (hartree/bohr),Fy (hartree/bohr),Fz (hartree/bohr)
C1,-2.891,-1.675,-1.465,0.0000,-0.0002,-0.0003
C2,-0.705,0.127,-0.978,-0.0008,-0.0006,0.0003
C3,0.526,-0.354,1.569,-0.0044,0.0008,-0.0082
C4,2.567,1.528,2.179,-0.0303,0.0122,-0.0767
F5,1.554,3.887,2.364,-0.0064,0.0100,-0.0048
F6,3.516,1.017,4.280,0.0442,-0.0236,0.0977
N7,1.212,-0.418,-2.975,-0.0002,-0.0003,0.0003
O8,1.186,1.081,-4.693,0.0000,0.0001,0.0000
H9,-3.718,-1.323,-3.314,-0.0003,-0.0001,0.0000
H10,-2.247,-3.629,-1.389,0.0000,0.0001,-0.0001
H11,-4.341,-1.408,-0.031,0.0001,0.0000,-0.0001
H12,-1.303,2.089,-1.186,0.0001,-0.0002,0.0002
H13,1.358,-2.239,1.591,0.0002,-0.0001,-0.0001
H14,-0.885,-0.252,3.066,-0.0001,0.0003,0.0003
H15,4.090,1.611,0.798,-0.0023,0.0016,-0.0084

C#CC[C@@H](C=C)N/C=C/CCO

Energy above the relaxed shape: 0.0172 hartree

atom,x (bohr),y (bohr),z (bohr),Fx (hartree/bohr),Fy (hartree/bohr),Fz (hartree/bohr)
C1,5.878,-4.027,4.154,-0.0149,0.0080,-0.0583
C2,5.315,-3.745,1.923,0.0177,-0.0107,0.0632
C3,4.639,-3.401,-0.663,0.0116,-0.0081,-0.0189
C4,2.199,-1.970,-0.924,-0.0218,0.0165,0.0008
C5,-0.030,-3.576,-0.091,0.0126,0.0041,-0.0083
C6,-1.443,-3.123,1.903,-0.0004,0.0169,0.0212
N7,2.420,0.438,0.361,0.0373,-0.0266,0.0349
C8,0.841,2.398,0.013,-0.0398,0.0081,-0.0250
C9,-0.955,2.545,-1.840,0.0035,0.0427,0.0494
C10,-2.749,4.804,-1.920,0.0000,-0.0179,-0.0461
C11,-5.499,4.101,-1.431,0.0077,-0.0431,0.0099
O12,-5.828,3.065,1.094,0.0355,-0.0226,-0.0085
H13,6.394,-4.342,6.016,0.0053,-0.0027,0.0208
H14,6.203,-2.421,-1.611,-0.0063,-0.0004,-0.0009
H15,4.444,-5.270,-1.536,0.0001,0.0035,-0.0011
H16,1.909,-1.531,-2.899,0.0013,0.0001,-0.0084
H17,-0.392,-5.197,-1.258,-0.0011,-0.0070,-0.0037
H18,-2.919,-4.347,2.530,-0.0074,-0.0066,-0.0017
H19,-1.104,-1.466,3.105,-0.0001,-0.0068,-0.0065
H20,3.183,0.269,2.163,-0.0083,0.0032,-0.0232
H21,1.030,3.919,1.378,0.0012,-0.0004,-0.0033
H22,-1.384,1.053,-3.049,-0.0025,-0.0243,-0.0194
H23,-2.190,6.307,-0.720,0.0080,0.0120,0.0156
H24,-2.658,5.553,-3.907,-0.0034,-0.0012,0.0152
H25,-6.712,5.692,-1.482,-0.0109,0.0162,-0.0034
H26,-6.176,2.639,-2.846,0.0079,0.0175,0.0123
H27,-4.399,1.795,1.317,-0.0328,0.0296,-0.0066